Geometry, calculated (isolated molecules, Å, at the energy minimum):

45
C16H23NO4S
O 2.157 -1.401 0.354
C 1.492 2.478 2.951
H -1.261 2.176 2.951
H -1.853 0.063 -5.193
H -1.103 -0.203 0.824
N 0.584 1.018 1.199
C 2.463 -0.813 5.176
C 1.636 -0.382 4.414
H -3.130 0.508 -3.114
C -0.398 0.383 -3.579
H -1.945 0.528 2.975
C 1.307 -1.122 -2.735
H -1.511 -1.803 -1.948
C -1.536 -0.396 -4.257
H 2.378 0.681 2.231
C 0.739 -0.343 -1.548
C -1.834 -0.762 -1.936
C 0.676 0.148 3.446
C -2.633 -0.461 -3.200
H 2.157 2.596 3.819
H -2.146 1.596 4.367
C -1.465 1.305 3.573
H 1.060 -0.637 -4.861
H 2.363 -1.356 -2.619
H -0.473 1.439 -3.837
C -0.621 0.179 -2.040
C 0.090 -0.947 2.537
C 1.375 1.080 2.411
O 0.886 3.413 2.485
S 0.781 -1.308 -0.057
H -0.062 1.794 1.158
O -0.300 0.830 4.227
H -0.852 1.128 -1.553
H 0.798 -1.773 2.485
C 1.007 -0.159 -3.884
C -0.069 -0.277 1.157
H -1.199 -1.411 -4.484
H 1.740 0.650 -3.872
H -0.846 -1.330 2.936
H 3.182 -1.201 5.855
H 0.760 -2.059 -2.855
H -2.407 -0.616 -1.019
H 1.391 0.500 -1.318
H -3.394 -1.211 -3.411
O 0.015 -2.517 -0.209

Structure: C#C[C@]1(OC)C[C@H](S(=O)(=O)[C@H]2CC[C@H]3CCC[C@H]32)N[C@H]1C=O

10
C2H3F3N2
H 0.645 -2.293 0.031
F -0.538 1.997 -0.872
F -0.012 2.176 1.210
H -0.193 -0.532 1.253
C -0.075 0.019 0.322
H 1.159 -2.066 -1.554
N 1.072 -1.663 -0.637
N 0.510 -0.427 -0.714
C -0.636 1.405 0.307
F -1.932 1.384 0.655

Structure: N/N=C/C(F)(F)F

10
C2H3F3N2
N 0.832 -0.795 0.741
H -1.180 -0.638 0.952
C -0.171 0.797 -0.867
N -0.394 -1.261 1.070
F -0.858 -0.044 -1.647
F -1.063 1.337 -0.013
H 1.956 0.426 -0.417
H -0.370 -1.722 1.962
C 0.958 0.118 -0.145
F 0.289 1.781 -1.636

Structure: N/N=C\C(F)(F)F

29
C9H14N3O2P
C -0.741 2.693 1.839
C -0.287 -0.046 2.372
H 1.076 -0.088 -1.241
C -1.748 0.667 0.174
H 3.258 -1.734 0.219
N -1.815 -0.646 -0.096
P -1.655 1.112 1.952
H 0.153 2.600 1.228
C 1.642 -1.036 1.446
N -1.783 1.657 -0.721
H -1.396 3.445 1.405
C 2.553 -0.904 0.240
H 1.315 -2.452 -3.511
H 3.116 0.026 0.328
C -1.900 -0.034 -2.398
C -1.864 1.292 -2.005
H -1.912 -2.040 -1.605
O 1.079 -1.695 -2.971
H 0.041 0.148 3.400
H 1.047 -1.953 1.368
H 2.230 -1.085 2.370
H -0.472 3.006 2.848
H -0.703 -1.057 2.327
H -1.935 -0.320 -3.437
H -1.892 2.095 -2.730
N 1.916 -1.862 -1.849
C 1.772 -0.896 -1.033
C -1.881 -0.981 -1.382
O 0.786 0.088 1.461

Structure: C[P@](COCC/C=N/O)c1ncccn1

29
C9H14N3O2P
N 0.861 -0.126 1.468
C -2.214 -0.633 -0.009
C 1.721 0.016 0.449
C 0.574 0.975 2.160
N -2.345 1.715 0.753
H -3.293 1.858 2.351
H -0.142 0.864 2.965
H -2.218 -0.913 -2.145
H -1.698 -1.025 0.871
O -0.344 -1.177 -1.458
H 1.781 -0.179 -2.467
H 0.009 -2.295 0.265
P 2.149 -1.523 -0.452
H -3.279 -0.813 0.152
C 1.146 2.204 1.867
C -1.969 0.840 -0.095
H 2.529 3.153 0.514
H 2.682 -1.680 -2.791
H -1.417 1.248 -0.933
N 2.332 1.149 0.088
C 2.037 2.234 0.808
C 2.557 -0.846 -2.101
C -1.740 -1.343 -1.264
C 0.429 -2.115 -0.728
H -1.995 -2.405 -1.226
O -3.022 1.101 1.827
H 0.901 3.092 2.430
H 0.469 -3.070 -1.264
H 3.498 -0.306 -2.033

Structure: C[P@](COCC/C=N\O)c1ncccn1

20
C6H12FN
H 1.304 -0.292 -0.901
N -0.578 -1.899 -1.859
C -0.242 0.855 2.602
C 0.998 0.122 2.173
H -1.201 -2.361 -2.506
F -1.554 1.204 -0.252
H 0.288 -2.421 -1.868
H -1.152 0.285 2.711
C -0.338 -0.516 -2.273
H 0.917 -0.941 2.000
H 0.237 -0.436 -3.200
H 1.946 0.448 2.570
H -0.131 1.676 3.293
H -1.304 -0.044 -2.448
C 0.287 1.033 1.211
H 0.765 1.976 0.980
C 0.387 0.239 -1.170
C -0.451 0.402 0.078
H -0.856 -0.564 0.384
H 0.677 1.231 -1.525

Structure: NCC[C@H](F)C1CC1